Conformers of CC(C)(C)[C@@H]1CN(Cc2ccccc2)CCO1, computed (isolated molecules, atoms numbered as in the SMILES, hydrogens last, ±0.4 kJ/mol):

| conformer | shape | ΔE (kJ/mol) |
| --- | --- | --- |
| 1 | C1-C2-C5-C6 -179°; C6-N7-C8-C9 171°; N7-C8-C9-C10 124°; C2 on C5 equatorial; C8 on N7 equatorial | 0.00 |
| 2 | C1-C2-C5-C6 -180°; C6-N7-C8-C9 -65°; N7-C8-C9-C10 -47°; C2 on C5 equatorial; C8 on N7 axial | 13.95 |
| 3 | C1-C2-C5-C6 -176°; C6-N7-C8-C9 -61°; N7-C8-C9-C10 125°; C2 on C5 equatorial; C8 on N7 axial | 13.98 |
| 4 | C1-C2-C5-C6 63°; C6-N7-C8-C9 -169°; N7-C8-C9-C10 53°; C2 on C5 equatorial; C8 on N7 axial | 15.05 |
| 5 | C1-C2-C5-C6 168°; C6-N7-C8-C9 -66°; N7-C8-C9-C10 120°; C2 on C5 axial; C8 on N7 equatorial | 19.98 |